Conformers of FC(F)(F)O[C@H]1CCN[C@H]2C[C@H](Cl)OC[C@@H]21, computed (gas phase, atoms numbered as in the SMILES, hydrogens last, ±0.004 eV):

conformer	shape	ΔE (eV)
1	F1-C2-O5-C6 -176°; C2-O5-C6-C7 99°	0.000
2	F1-C2-O5-C6 -177°; C2-O5-C6-C7 101°	0.019
3	F1-C2-O5-C6 -47°; C2-O5-C6-C7 166°	0.069
4	F1-C2-O5-C6 -58°; C2-O5-C6-C7 99°	0.101
5	F1-C2-O5-C6 162°; C2-O5-C6-C7 -76°	0.151